## Reaction energies, calculated (isolated molecules, 298.15 K, ±0.019 eV)

{"reaction": "OC=CC1CC1 + [H][H] (hydrogen) -> OCCC1CC1 ((2-hydroxyethyl)cyclopropane)", "type": "hydrogenation of the C=C bond", "reaction_enthalpy_ev": -1.052, "gibbs_energy_of_reaction_ev": -0.680, "log10_k": 11.5}
{"reaction": "OC=CC1CC1 + [H][H] (hydrogen) -> CC(C)C=CO", "type": "opening of the three-membered ring with hydrogen", "reaction_enthalpy_ev": -1.570, "gibbs_energy_of_reaction_ev": -1.243, "log10_k": 21.0}